Calculated positions (Å), relaxed molecules. Atoms in the order of the SMILES, hydrogens last

# COP(=O)(OC)OCC(=O)NCBr

atom x y z
C1 -1.432 0.481 2.116
O2 -0.422 -0.547 2.135
P3 0.549 -0.647 0.916
O4 1.155 0.615 0.478
O5 1.560 -1.759 1.348
C6 2.634 -1.405 2.235
O7 -0.323 -1.352 -0.185
C8 0.074 -1.313 -1.565
C9 -0.670 -0.209 -2.304
O10 -1.421 -0.458 -3.225
N11 -0.401 1.054 -1.863
C12 -1.159 2.147 -2.321
Br13 -2.777 2.465 -1.218
H14 -2.129 0.304 1.300
H15 -0.966 1.457 2.001
H16 -1.946 0.415 3.068
H17 3.153 -0.527 1.861
H18 3.301 -2.259 2.260
H19 2.239 -1.214 3.230
H20 1.152 -1.171 -1.649
H21 -0.216 -2.260 -2.004
H22 0.188 1.158 -1.040
H23 -0.603 3.071 -2.256
H24 -1.539 1.955 -3.316

# CS/C=C\c1ccc(C(F)(F)F)cc1

atom x y z
C1 1.360 -1.504 -4.254
S2 0.644 -0.593 -2.875
C3 0.467 -1.902 -1.739
C4 0.152 -1.828 -0.434
C5 -0.129 -0.649 0.380
C6 -0.528 0.585 -0.150
C7 -0.770 1.669 0.682
C8 -0.619 1.541 2.057
C9 -0.929 2.698 2.955
F10 -0.702 3.873 2.358
F11 -2.216 2.701 3.336
F12 -0.198 2.672 4.076
C13 -0.240 0.320 2.606
C14 -0.005 -0.761 1.772
H15 2.293 -1.976 -3.960
H16 1.560 -0.774 -5.034
H17 0.661 -2.246 -4.632
H18 0.654 -2.880 -2.165
H19 0.132 -2.771 0.099
H20 -0.678 0.700 -1.212
H21 -1.077 2.615 0.258
H22 -0.127 0.220 3.675
H23 0.293 -1.709 2.199

# CC(=O)NCO/C=C\CC(=O)O

atom x y z
C1 -2.895 0.984 -1.457
C2 -2.136 0.359 -0.323
O3 -1.964 0.941 0.735
N4 -1.656 -0.900 -0.556
C5 -0.673 -1.493 0.287
O6 0.607 -1.161 -0.241
C7 1.662 -1.571 0.528
C8 2.667 -0.738 0.789
C9 2.695 0.703 0.360
C10 1.325 1.336 0.277
O11 0.874 1.879 -0.700
O12 0.672 1.245 1.444
H13 -3.239 0.259 -2.191
H14 -3.740 1.534 -1.054
H15 -2.225 1.694 -1.942
H16 -1.728 -1.250 -1.495
H17 -0.794 -2.578 0.302
H18 -0.787 -1.081 1.288
H19 1.641 -2.600 0.868
H20 3.514 -1.131 1.331
H21 3.166 0.822 -0.615
H22 3.279 1.276 1.083
H23 -0.262 1.470 1.281